Geometry and vibrations, computed (isolated molecules, Å, at the energy minimum):

**C=CC[P@@H]Cl, C3H6ClP**

Vibrational wavenumbers, cm⁻¹: 69, 96, 203, 298, 404, 512, 588, 701, 776, 869, 925, 933, 956, 1010, 1100, 1230, 1242, 1326, 1436, 1467, 1689, 2388, 3027, 3094, 3147, 3156, 3243
Zero-point energy: 51.3 kcal/mol
Entropy at 298.15 K (vibrations below 60 cm^-1 counted as 60): 343.2 J/(mol K)
Rotational constants (GHz): 4.434, 2.213, 1.590

11
C=CC[P@@H]Cl
H -0.696 -2.042 -0.204
H -0.805 -1.912 1.637
C 0.781 0.242 -0.584
Cl -2.017 1.222 -1.093
H -0.084 2.355 0.269
C 0.285 -0.395 0.668
H 0.511 0.126 1.592
P -0.050 1.829 -1.043
C -0.442 -1.510 0.703
H 0.679 -0.427 -1.440
H 1.838 0.512 -0.505

**C=C(CO/C=C/N(C)C)c1ccc(C)cc1, C14H19NO**

Vibrational wavenumbers, cm⁻¹: 19, 24, 34, 39, 75, 110, 117, 155, 174, 211, 233, 260, 275, 283, 311, 347, 360, 412, 413, 430, 474, 477, 500, 524, 594, 649, 655, 692, 726, 750, 798, 825, 842, 847, 897, 924, 928, 963, 981, 983, 1008, 1020, 1038, 1043, 1064, 1079, 1112, 1125, 1138, 1141, 1180, 1195, 1210, 1248, 1261, 1269, 1306, 1338, 1343, 1354, 1365, 1379, 1407, 1417, 1436, 1445, 1460, 1472, 1492, 1497, 1500, 1500, 1512, 1520, 1525, 1558, 1614, 1664, 1685, 1705, 2951, 2964, 2986, 3038, 3043, 3080, 3081, 3104, 3125, 3126, 3130, 3152, 3170, 3171, 3193, 3196, 3196, 3230, 3242
Zero-point energy: 188.9 kcal/mol
Entropy at 298.15 K (vibrations below 60 cm^-1 counted as 60): 548.7 J/(mol K)
Rotational constants (GHz): 0.990, 0.213, 0.187

35
C=C(CO/C=C/N(C)C)c1ccc(C)cc1
N 0.407 -2.209 -3.702
H -1.049 -3.445 -2.771
C -0.558 -0.752 -2.001
H -0.791 3.606 1.827
H 0.966 1.447 -1.990
H 1.580 -3.684 -2.713
H -2.239 0.146 5.287
H 2.475 -2.479 -3.660
C -0.983 2.248 3.465
H 1.414 -0.646 -2.757
C -1.230 0.560 5.324
H 0.723 -0.349 1.199
H 0.836 4.137 0.420
H 0.033 -0.969 3.461
C 0.518 2.086 -0.001
H 1.449 0.297 -0.735
C 0.462 -1.157 -2.774
C -0.832 -2.950 -3.729
O -0.561 0.327 -1.165
C -0.143 0.041 3.110
C 0.851 3.344 -0.314
H -0.770 -3.711 -4.504
C 0.253 0.395 1.827
C 0.670 1.009 -1.033
H 1.570 -3.749 -4.490
C 0.056 1.692 1.347
C -0.585 2.607 2.186
C -0.767 0.959 3.952
H -1.478 2.977 4.094
H -1.521 -1.238 -1.995
H -0.578 -0.198 5.753
C 1.567 -3.080 -3.631
H -1.658 -2.281 -3.966
H -1.249 1.417 5.996
H 1.163 3.600 -1.317

**O=C[C@@H]1C[C@H](c2ccccc2)CO1, C11H12O2**

Vibrational wavenumbers, cm⁻¹: 37, 49, 61, 113, 170, 220, 286, 301, 334, 412, 425, 532, 546, 600, 627, 651, 709, 715, 770, 811, 840, 862, 904, 930, 942, 981, 991, 1007, 1018, 1027, 1050, 1058, 1075, 1097, 1113, 1125, 1173, 1198, 1204, 1230, 1249, 1288, 1310, 1317, 1332, 1351, 1353, 1368, 1395, 1403, 1489, 1508, 1521, 1535, 1632, 1654, 1779, 2944, 2997, 3065, 3069, 3088, 3132, 3140, 3169, 3170, 3186, 3196, 3208
Zero-point energy: 130.2 kcal/mol
Entropy at 298.15 K (vibrations below 60 cm^-1 counted as 60): 438.9 J/(mol K)
Rotational constants (GHz): 1.687, 0.510, 0.432

25
O=C[C@@H]1C[C@H](c2ccccc2)CO1
H -1.278 -0.229 3.539
H -0.116 1.612 -0.360
C 0.174 -0.162 1.878
C 0.451 0.951 -1.003
C -0.048 -0.961 0.572
C -1.848 1.346 2.236
O -1.223 2.356 2.032
H 2.230 1.023 -3.890
H -2.952 1.345 2.260
H 0.603 0.821 1.695
C 1.777 0.627 -2.991
H 0.832 -0.702 2.554
C -1.578 -1.008 0.472
H 0.901 2.500 -2.411
C 1.357 -1.215 -1.499
C 1.941 -0.711 -2.657
H 1.487 -2.259 -1.241
C 0.607 -0.395 -0.659
H -1.947 -0.130 -0.072
H 0.310 -1.980 0.719
H -1.960 -1.906 -0.006
C -1.230 -0.027 2.468
H 2.523 -1.362 -3.293
O -2.044 -0.992 1.816
C 1.030 1.457 -2.160

**COc1cccc(/C=C/CS)c1, C10H12OS**

Vibrational wavenumbers, cm⁻¹: 17, 59, 92, 100, 116, 210, 228, 244, 280, 289, 306, 353, 442, 461, 470, 563, 601, 614, 693, 712, 746, 792, 811, 843, 865, 904, 968, 984, 990, 1010, 1017, 1085, 1090, 1108, 1178, 1182, 1194, 1199, 1225, 1270, 1294, 1307, 1327, 1355, 1374, 1467, 1478, 1493, 1506, 1516, 1529, 1636, 1649, 1700, 2705, 3023, 3058, 3091, 3116, 3136, 3160, 3165, 3181, 3196, 3212, 3222
Zero-point energy: 121.8 kcal/mol
Entropy at 298.15 K (vibrations below 60 cm^-1 counted as 60): 462.8 J/(mol K)
Rotational constants (GHz): 1.401, 0.348, 0.289

24
COc1cccc(/C=C/CS)c1
C -2.147 0.569 0.316
H 3.965 -0.190 -0.804
H 1.477 -1.620 2.568
C 0.195 0.694 -0.581
H -1.894 -0.190 1.048
C 2.373 1.047 -1.569
H -3.724 1.808 -0.424
C -1.225 1.057 -0.522
C 0.747 -0.299 0.244
H 0.595 2.124 -2.125
H 1.122 -2.817 1.297
H 3.003 1.568 -2.275
C 1.017 1.359 -1.486
H -3.903 1.340 1.267
C -3.572 0.998 0.286
H -4.133 -0.706 -1.264
S -4.702 -0.380 -0.098
H 0.115 -0.822 0.944
C 2.918 0.072 -0.756
O 2.719 -1.551 0.906
C 2.097 -0.605 0.154
H -1.537 1.809 -1.241
H 2.579 -2.986 2.299
C 1.916 -2.277 1.816

**C[C@@H](c1cncc(C(=O)O)c1)c1c(/C=N/O)cncc1CN, C15H16N4O3**

Vibrational wavenumbers, cm⁻¹: 20, 33, 39, 48, 69, 94, 108, 132, 148, 156, 161, 176, 209, 221, 244, 253, 271, 281, 301, 347, 352, 373, 405, 415, 424, 444, 480, 485, 524, 550, 594, 600, 610, 634, 654, 667, 716, 736, 740, 784, 804, 828, 882, 890, 907, 921, 933, 963, 975, 980, 985, 993, 1002, 1042, 1043, 1070, 1098, 1103, 1132, 1140, 1180, 1190, 1199, 1224, 1249, 1263, 1274, 1285, 1299, 1306, 1347, 1361, 1369, 1375, 1391, 1395, 1420, 1437, 1460, 1464, 1486, 1499, 1502, 1510, 1513, 1602, 1616, 1618, 1647, 1664, 1677, 1802, 3046, 3064, 3111, 3113, 3120, 3133, 3147, 3157, 3160, 3179, 3186, 3204, 3492, 3577, 3777, 3837
Zero-point energy: 188.9 kcal/mol
Entropy at 298.15 K (vibrations below 60 cm^-1 counted as 60): 615.8 J/(mol K)
Rotational constants (GHz): 0.354, 0.220, 0.186

38
C[C@@H](c1cncc(C(=O)O)c1)c1c(/C=N/O)cncc1CN
H 0.956 0.464 1.395
C 0.230 -2.674 2.418
C -0.198 3.268 -0.191
H -0.626 3.930 2.662
H 3.416 -2.009 4.201
H -1.495 1.242 0.608
O -0.537 4.228 1.753
H -0.225 -1.783 -3.214
H -2.325 -2.153 0.499
C 0.111 0.020 -2.135
C 0.065 2.216 -1.183
C -0.358 0.874 -1.125
H -2.689 -0.725 -1.395
H -1.002 -1.774 -1.653
C 2.203 -1.225 3.026
C -1.392 -1.927 0.999
C -1.344 0.404 -0.067
H -3.063 0.982 -1.218
C -2.710 0.100 -0.686
H 0.606 -3.471 3.045
C 0.933 -1.474 2.303
C 0.891 0.563 -3.157
H -0.147 4.301 -0.531
C 0.423 -0.474 1.486
N -0.916 -2.902 1.782
C -0.098 -1.480 -2.174
H -3.436 -0.135 0.091
N 1.246 1.842 -3.257
H 1.874 -2.004 -2.067
H 1.237 -0.088 -3.953
N 1.005 -2.260 -1.616
H 1.117 -2.046 -0.632
C 0.837 2.634 -2.271
H 1.139 3.673 -2.336
O 2.588 -2.272 3.780
C -0.769 -0.695 0.802
N -0.385 3.031 1.050
O 2.837 -0.203 2.959

**C[C@@H](c1cncc(C(=O)O)c1)c1c(/C=N\O)cncc1CN, C15H16N4O3**

Vibrational wavenumbers, cm⁻¹: 24, 29, 37, 44, 58, 83, 103, 128, 138, 146, 162, 194, 211, 230, 241, 267, 274, 288, 314, 349, 386, 407, 422, 428, 437, 457, 489, 527, 528, 578, 595, 598, 610, 635, 648, 685, 718, 734, 778, 787, 813, 839, 855, 874, 915, 928, 929, 934, 964, 965, 987, 994, 1008, 1030, 1044, 1071, 1084, 1093, 1115, 1161, 1182, 1186, 1203, 1218, 1252, 1254, 1283, 1288, 1297, 1316, 1333, 1336, 1355, 1376, 1384, 1392, 1412, 1425, 1451, 1466, 1481, 1494, 1506, 1510, 1530, 1612, 1622, 1624, 1647, 1656, 1691, 1802, 3007, 3038, 3064, 3077, 3116, 3120, 3152, 3165, 3174, 3180, 3198, 3217, 3496, 3585, 3777, 3834
Zero-point energy: 188.9 kcal/mol
Entropy at 298.15 K (vibrations below 60 cm^-1 counted as 60): 614.1 J/(mol K)
Rotational constants (GHz): 0.512, 0.189, 0.170

38
C[C@@H](c1cncc(C(=O)O)c1)c1c(/C=N\O)cncc1CN
H 1.539 -0.066 4.337
C 1.627 0.161 2.232
C -1.894 0.221 -1.241
H -4.166 1.449 -3.901
C 1.827 0.660 -0.097
O -3.586 -0.693 -4.322
C -1.814 -1.861 -2.429
H -0.231 -1.742 4.218
C 3.214 0.642 0.080
C 1.305 0.967 -1.449
H 0.990 -2.192 3.243
H -2.255 1.235 -1.156
H -0.887 -0.119 1.769
C -2.293 -0.560 -2.323
H 2.245 -1.309 -3.104
H 0.052 0.550 3.636
N 0.261 -1.501 3.368
H 3.857 0.824 -0.771
H 3.513 -0.009 3.231
H 0.062 -2.102 0.204
C -1.023 -0.321 -0.309
H -0.698 2.472 0.151
O -3.583 1.225 -3.166
N 1.504 0.285 -2.511
C 0.860 -0.168 3.484
O 2.247 -0.868 -2.251
H 0.711 1.857 -1.614
H -2.113 1.896 1.039
C 3.016 0.180 2.285
C -3.205 -0.055 -3.374
C -0.515 0.431 0.904
H -2.116 -2.475 -3.266
C -1.024 1.870 1.000
N 3.815 0.414 1.242
C 1.000 0.410 1.002
H -0.640 2.339 1.904
N -0.989 -2.407 -1.534
C -0.614 -1.643 -0.509